Reaction enthalpies from bond strengths, computed (gas phase, 298.15 K, bond dissociation enthalpies in kcal/mol, ±0.5 kcal/mol):

CCCC(C)(C)C + O → CCCO + CC(C)C
Broken: C-C in CCCC(C)(C)C 85.6, O-H in O 118.6
Formed: C-O in CCCO 94.0, C-H in CC(C)C 96.8
ΔH = 204.2 - 190.8 = 13.4 kcal/mol